# Computed reaction thermochemistry (isolated molecules, 298.15 K, machine-learned potential, ±0.6 kcal/mol)

reaction: type; heat of reaction (kcal/mol); Gibbs energy of reaction (kcal/mol); log10 K
C=CCC=C(C)CO + water (O) -> CC(=CCC(C)O)CO: addition of water to the C=C bond; -15.1; -2.4; 1.7
C=CCC=C(C)CO + hydrogen chloride (Cl) -> C=CCCC(C)(Cl)CO: addition of hydrogen chloride to the C=C bond; -17.8; -6.1; 4.5
C=CCC=C(C)CO + chlorine (ClCl) -> C=CCC=C(C)C(O)Cl + hydrogen chloride (Cl): chlorination of a saturated carbon; -34.2; -33.1; 24.3
C=CCC=C(C)CO + bromine (BrBr) -> C=CCC(Br)C(C)(Br)CO: addition of bromine to the C=C bond; -30.5; -17.3; 12.7
CC#CC=C(C)N + water (O) -> CC#CCC(C)(N)O: addition of water to the C=C bond; -7.9; 3.9; -2.9
CC#CC=C(C)N + 1,3-butadiene (C=CC=C) -> CC#CC1CC=CCC1(C)N: Diels-Alder reaction with 1,3-butadiene; -30.5; -15.1; 11.1
CC#CC=C(C)N + hydrogen ([H][H]) -> CC=CC=C(C)N: hydrogenation of the C#C bond to C=C; -36.6; -27.0; 19.8
CC#CC=C(C)N + hydrogen bromide (Br) -> CC#CC(Br)C(C)N: addition of hydrogen bromide to the C=C bond; -3.9; 7.0; -5.1
CC(=CB(O)O)CCO + bromine (BrBr) -> CC(Br)(CCO)C(Br)B(O)O: addition of bromine to the C=C bond; -23.2; -11.4; 8.3
CC(=CB(O)O)CCO + chlorine (ClCl) -> OCCC(=CB(O)O)CCl + hydrogen chloride (Cl): chlorination of a saturated carbon; -28.0; -27.0; 19.8
CC(=CB(O)O)CCO + methane (C) -> CC=CB(O)O + 1-propanol (CCCO): exchange of groups with methane; 8.1; 4.8; -3.5
CC(=CB(O)O)CCO + 1,3-butadiene (C=CC=C) -> CC1(CCO)CC=CCC1B(O)O: Diels-Alder reaction with 1,3-butadiene; -28.9; -14.0; 10.3
CC(=CC(=O)O)P(C)C + water (O) -> CP(C)C(C)(O)CC(=O)O: addition of water to the C=C bond; -10.2; 1.9; -1.4
CC(=CC(=O)O)P(C)C + water (O) -> CC(C(O)C(=O)O)P(C)C: addition of water to the C=C bond; -7.3; 4.4; -3.2
CC(=CC(=O)O)P(C)C + hydrogen chloride (Cl) -> CP(C)C(C)(Cl)CC(=O)O: addition of hydrogen chloride to the C=C bond; -12.5; -1.1; 0.8
CC(=CC(=O)O)P(C)C + methane (C) -> C=C(C)P(C)C + acetic acid (CC(=O)O): exchange of groups with methane; 4.7; 2.0; -1.4
CC(=CC(=O)O)[N+](=O)[O-] + hydrogen bromide (Br) -> CC(Br)(CC(=O)O)[N+](=O)[O-]: addition of hydrogen bromide to the C=C bond; -14.2; -2.9; 2.1
CC(=CC(=O)O)[N+](=O)[O-] + water (O) -> CC(C(O)C(=O)O)[N+](=O)[O-]: addition of water to the C=C bond; -11.8; 0.3; -0.2
CC(=CC(=O)O)[N+](=O)[O-] -> C=C(C)[N+](=O)[O-] + carbon dioxide (O=C=O): loss of carbon dioxide; -8.3; -18.8; 13.8
CC(=CC(=O)O)[N+](=O)[O-] + hydrogen chloride (Cl) -> CC(C(Cl)C(=O)O)[N+](=O)[O-]: addition of hydrogen chloride to the C=C bond; -11.6; -0.6; 0.5
CC(=CC(F)F)CCl + chlorine (ClCl) -> CC(=CC(F)F)C(Cl)Cl + hydrogen chloride (Cl): chlorination of a saturated carbon; -26.1; -25.5; 18.7
CC(=CC(F)F)CCl + methane (C) -> CC=CC(F)F + chloroethane (CCCl): exchange of groups with methane; 2.3; 0.4; -0.3
CC(=CC(F)F)CCl + methane (C) -> CC(C)=CC(F)F + chloromethane (CCl): exchange of groups with methane; 2.4; 1.1; -0.8
CC(=CC(F)F)CCl + bromine (BrBr) -> CC(Br)(CCl)C(Br)C(F)F: addition of bromine to the C=C bond; -25.7; -12.6; 9.2